Bonds broken and formed, calculated (gas phase, 298.15 K, bond dissociation enthalpies in kcal/mol, machine-learned potential, ±0.5 kcal/mol)

CC(C(=O)O)S(C)(=O)=O + Br -> CS(=O)(=O)C(CBr)C(=O)O + [H][H]: ΔH 16.3 kcal/mol
  broken: C-H in CC(C(=O)O)S(C)(=O)=O 101.0, Br-H in Br 87.2
  formed: C-Br in CS(=O)(=O)C(CBr)C(=O)O 67.8, H-H in [H][H] 104.1